**Reaction enthalpies from bond strengths, calculated (gas phase, 298.15 K, bond dissociation enthalpies in kJ/mol, ±2 kJ/mol)**

CC(=O)C=CCF + ClCl (chlorine) → CC(=O)Cl (acetyl chloride) + FCC=CCl: ΔH -102.8 kJ/mol
  broken: C-C in CC(=O)C=CCF 404.4, Cl-Cl in ClCl (chlorine) 242.0
  formed: C-Cl in CC(=O)Cl (acetyl chloride) 352.4, C-Cl in FCC=CCl 396.8

CC(=O)NCC(=O)OCO + Cl (hydrogen chloride) → CC(=O)Cl (acetyl chloride) + NCC(=O)OCO: ΔH 61.0 kJ/mol
  broken: C-N in CC(=O)NCC(=O)OCO 404.4, Cl-H in Cl (hydrogen chloride) 431.1
  formed: C-Cl in CC(=O)Cl (acetyl chloride) 352.4, N-H in NCC(=O)OCO 422.1